## Calculated enthalpies of homolysis (isolated molecules, 298.15 K, ±0.02 eV)

### CC(=O)CC(N)CCN

bond	radicals formed	enthalpy of homolysis (eV)
N-H	CC(=O)CC([NH])CCN + [H]	4.361
N-H	CC(=O)CC(N)CC[NH] + [H]	4.348
C-H	CC(=O)CC(N)[CH]CN + [H]	4.299
C-H	[CH2]C(=O)CC(N)CCN + [H]	4.183
C-H	CC(=O)[CH]C(N)CCN + [H]	3.996
C-H	CC(=O)CC(N)C[CH]N + [H]	3.950
C-H	CC(=O)C[C](N)CCN + [H]	3.915
C-N	CC(=O)C[CH]CCN + [NH2]	3.719
C-C	C[C]=O + [CH2]C(N)CCN	3.658
C-N	[CH2]CC(N)CC(C)=O + [NH2]	3.658
C-C	[CH3] + NCCC(N)C[C]=O	3.649
C-C	CC(=O)C[CH]N + [CH2]CN	3.565
C-C	[CH2]C(N)CC(C)=O + [CH2]N	3.552
C-C	[CH2]C(C)=O + N[CH]CCN	3.386

### N#Cc1cnsn1

bond	radicals formed	enthalpy of homolysis (eV)
C-C	[C]#N + [c]1cnsn1	5.613
C-H	N#Cc1[c]nsn1 + [H]	4.987